Conformers (computed, gas phase, atoms numbered as in the SMILES, hydrogens last, ±0.4 kJ/mol)

CN(C)CC(=O)/C=C\CF:

conformer  shape                                                                     relative energy (kJ/mol)
1          C1-N2-C4-C5 170°; N2-C4-C5-O6 143°; C4-C5-C7-C8 178°; C7-C8-C9-F10 -175°  0.0
2          C1-N2-C4-C5 169°; N2-C4-C5-O6 141°; C4-C5-C7-C8 -177°; C7-C8-C9-F10 180°  0.0
3          C1-N2-C4-C5 66°; N2-C4-C5-O6 1°; C4-C5-C7-C8 -176°; C7-C8-C9-F10 176°     6.0
4          C1-N2-C4-C5 -70°; N2-C4-C5-O6 2°; C4-C5-C7-C8 -180°; C7-C8-C9-F10 179°    6.1

CN(C)CC(=O)/C=C\CO:

conformer  shape                                                                                                                        relative energy (kJ/mol)
1          C1-N2-C4-C5 168°; N2-C4-C5-O6 144°; C4-C5-C7-C8 164°; C7-C8-C9-O10 70°; C8-C9-O10-H23 -71°; hydrogen bond O10-H···O6 1.97 Å  0.0
2          C1-N2-C4-C5 67°; N2-C4-C5-O6 -137°; C4-C5-C7-C8 167°; C7-C8-C9-O10 63°; C8-C9-O10-H23 -71°; hydrogen bond O10-H···O6 1.92 Å  0.7
3          C1-N2-C4-C5 177°; N2-C4-C5-O6 137°; C4-C5-C7-C8 -31°; C7-C8-C9-O10 96°; C8-C9-O10-H23 -64°; hydrogen bond O10-H···N2 1.93 Å  1.3
4          C1-N2-C4-C5 69°; N2-C4-C5-O6 -142°; C4-C5-C7-C8 -179°; C7-C8-C9-O10 176°; C8-C9-O10-H23 180°                                 4.8
5          C1-N2-C4-C5 -66°; N2-C4-C5-O6 -1°; C4-C5-C7-C8 -164°; C7-C8-C9-O10 -67°; C8-C9-O10-H23 71°; hydrogen bond O10-H···O6 1.95 Å  5.9

CN(C)CC(=O)/C=C/CS:

conformer  shape                                                                                         relative energy (kJ/mol)
1          C1-N2-C4-C5 -68°; N2-C4-C5-O6 139°; C4-C5-C7-C8 -180°; C7-C8-C9-S10 -117°; C8-C9-S10-H23 56°  0.0
2          C1-N2-C4-C5 -63°; N2-C4-C5-O6 124°; C4-C5-C7-C8 0°; C7-C8-C9-S10 117°; C8-C9-S10-H23 -59°     0.5
3          C1-N2-C4-C5 -62°; N2-C4-C5-O6 126°; C4-C5-C7-C8 -2°; C7-C8-C9-S10 -118°; C8-C9-S10-H23 57°    1.2
4          C1-N2-C4-C5 170°; N2-C4-C5-O6 141°; C4-C5-C7-C8 177°; C7-C8-C9-S10 112°; C8-C9-S10-H23 66°    3.2
5          C1-N2-C4-C5 -69°; N2-C4-C5-O6 136°; C4-C5-C7-C8 179°; C7-C8-C9-S10 1°; C8-C9-S10-H23 64°      3.3

CN(C)CC(=O)/C=C\CS:

conformer  shape                                                                                          relative energy (kJ/mol)
1          C1-N2-C4-C5 -168°; N2-C4-C5-O6 -144°; C4-C5-C7-C8 -166°; C7-C8-C9-S10 -94°; C8-C9-S10-H23 71°  0.0
2          C1-N2-C4-C5 -170°; N2-C4-C5-O6 -139°; C4-C5-C7-C8 164°; C7-C8-C9-S10 92°; C8-C9-S10-H23 -73°   0.7
3          C1-N2-C4-C5 -66°; N2-C4-C5-O6 133°; C4-C5-C7-C8 -23°; C7-C8-C9-S10 115°; C8-C9-S10-H23 -67°    5.2
4          C1-N2-C4-C5 -68°; N2-C4-C5-O6 142°; C4-C5-C7-C8 168°; C7-C8-C9-S10 -113°; C8-C9-S10-H23 -64°   6.3
5          C1-N2-C4-C5 -68°; N2-C4-C5-O6 140°; C4-C5-C7-C8 162°; C7-C8-C9-S10 -116°; C8-C9-S10-H23 -67°   6.3